**Calculated conformers of C=CCCN(C)/C=C/C(=C)C (gas phase, atoms numbered as in the SMILES, hydrogens last, ±0.1 kcal/mol)**

conformer,shape,energy above the lowest (kcal/mol)
1,C1-C2-C3-C4 -114°; C2-C3-C4-N5 -61°; C3-C4-N5-C6 -65°; C4-N5-C7-C8 -156°; C7-C8-C9-C10 179°,0.00
2,C1-C2-C3-C4 -113°; C2-C3-C4-N5 -176°; C3-C4-N5-C6 -69°; C4-N5-C7-C8 -152°; C7-C8-C9-C10 179°,0.06
3,C1-C2-C3-C4 115°; C2-C3-C4-N5 178°; C3-C4-N5-C6 -70°; C4-N5-C7-C8 -152°; C7-C8-C9-C10 179°,0.11
4,C1-C2-C3-C4 -115°; C2-C3-C4-N5 -175°; C3-C4-N5-C6 -74°; C4-N5-C7-C8 9°; C7-C8-C9-C10 -180°,0.79